# Conformers of C[S@](=O)COCOC[C@@H]1CO1, calculated (gas phase, atoms numbered as in the SMILES, hydrogens last, from a machine-learned potential, ±0.1 kcal/mol)

| conformer | shape | ΔE (kcal/mol) |
| --- | --- | --- |
| 1 | C1-S2-C4-O5 57°; S2-C4-O5-C6 92°; C4-O5-C6-O7 71°; O5-C6-O7-C8 70°; C6-O7-C8-C9 -86° | 0.00 |
| 2 | C1-S2-C4-O5 53°; S2-C4-O5-C6 -179°; C4-O5-C6-O7 64°; O5-C6-O7-C8 65°; C6-O7-C8-C9 -144° | 0.54 |
| 3 | C1-S2-C4-O5 178°; S2-C4-O5-C6 -92°; C4-O5-C6-O7 -72°; O5-C6-O7-C8 -68°; C6-O7-C8-C9 -177° | 0.68 |
| 4 | C1-S2-C4-O5 -62°; S2-C4-O5-C6 -166°; C4-O5-C6-O7 -62°; O5-C6-O7-C8 -68°; C6-O7-C8-C9 -76° | 0.73 |
| 5 | C1-S2-C4-O5 56°; S2-C4-O5-C6 78°; C4-O5-C6-O7 135°; O5-C6-O7-C8 -68°; C6-O7-C8-C9 -171° | 1.42 |